Bond dissociation enthalpy by substituent, computed (gas phase, 298.15 K, ±2 kJ/mol)

substituent,molecule,product,bond dissociation enthalpy (kJ/mol)
methoxycarbonyl,COC(=O)c1ccc(C2CC2)cn1,COC(=O)c1ccc(C2CC2)[c]n1 + [H],439.0
ethyl,CCc1ccc(C2CC2)cn1,CCc1ccc(C2CC2)[c]n1 + [H],440.6
aminomethyl,NCc1ccc(C2CC2)cn1,NCc1ccc(C2CC2)[c]n1 + [H],441.4
H,3-cyclopropylpyridine (c1cncc(C2CC2)c1),[c]1ncccc1C1CC1 + [H],443.6
acetyl,CC(=O)c1ccc(C2CC2)cn1,CC(=O)c1ccc(C2CC2)[c]n1 + [H],445.7
methylthio,CSc1ccc(C2CC2)cn1,CSc1ccc(C2CC2)[c]n1 + [H],446.8
carbamoyl,NC(=O)c1ccc(C2CC2)cn1,NC(=O)c1ccc(C2CC2)[c]n1 + [H],447.9
carboxy,O=C(O)c1ccc(C2CC2)cn1,O=C(O)c1ccc(C2CC2)[c]n1 + [H],452.1

substituent,molecule,product,bond dissociation enthalpy (kJ/mol)
amino,NCc1cc(N)n[nH]1,NCC1=CC(N)=N[N]1 + [H],387.4
2-furyl,NCc1cc(-c2ccco2)n[nH]1,NCC1=CC(c2ccco2)=N[N]1 + [H],406.5
acetamido,CC(=O)Nc1cc(CN)[nH]n1,CC(=O)NC1=N[N]C(CN)=C1 + [H],408.6
cyclopropyl,NCc1cc(C2CC2)n[nH]1,NCC1=CC(C2CC2)=N[N]1 + [H],427.2
ethynyl,C#Cc1cc(CN)[nH]n1,C#CC1=N[N]C(CN)=C1 + [H],431.0
methyl,Cc1cc(CN)[nH]n1,CC1=N[N]C(CN)=C1 + [H],433.9
carboxymethyl,NCc1cc(CC(=O)O)n[nH]1,NCC1=CC(CC(=O)O)=N[N]1 + [H],443.2
carboxy,NCc1cc(C(=O)O)n[nH]1,NCC1=CC(C(=O)O)=N[N]1 + [H],461.3

substituent,molecule,product,bond dissociation enthalpy (kJ/mol)
fluoro,CS(=O)(=O)C(O)C(=O)OCF,CS(=O)(=O)[CH]C(=O)OCF + [OH],389.9
carboxy,CS(=O)(=O)C(O)C(=O)OCC(=O)O,CS(=O)(=O)[CH]C(=O)OCC(=O)O + [OH],390.1
ethynyl,C#CCOC(=O)C(O)S(C)(=O)=O,C#CCOC(=O)[CH]S(C)(=O)=O + [OH],391.3
vinyl,C=CCOC(=O)C(O)S(C)(=O)=O,C=CCOC(=O)[CH]S(C)(=O)=O + [OH],394.2
isopropyl,CC(C)COC(=O)C(O)S(C)(=O)=O,CC(C)COC(=O)[CH]S(C)(=O)=O + [OH],395.5
carbamoyl,CS(=O)(=O)C(O)C(=O)OCC(N)=O,CS(=O)(=O)[CH]C(=O)OCC(N)=O + [OH],398.8
methylsulfonyl,CS(=O)(=O)COC(=O)C(O)S(C)(=O)=O,CS(=O)(=O)[CH]C(=O)OCS(C)(=O)=O + [OH],398.8
hydroxymethyl,CS(=O)(=O)C(O)C(=O)OCCO,CS(=O)(=O)[CH]C(=O)OCCO + [OH],402.2